**Bond strengths, computed (isolated molecules, 298.15 K, some bonds left out, ±1.9 kJ/mol)**

**NCCOC(=O)O**

bond: radicals formed | bond dissociation enthalpy (kJ/mol)
C-C: [CH2]N + [CH2]OC(=O)O | 351
C-N: [NH2] + [CH2]COC(=O)O | 365
C-H: N[CH]COC(=O)O + [H] | 375
C-O: [CH2]CN + [O]C(=O)O | 382
C-H: NC[CH]OC(=O)O + [H] | 416
N-H: [NH]CCOC(=O)O + [H] | 422
C-O: NCC[O] + O=[C]O | 427
O-H: NCCOC([O])=O + [H] | 461
C-O: NCCO[C]=O + [OH] | 468

**CC1COC(O)C1**

C-C: [CH3] + OC1C[CH]CO1 | 368
C-H: CC1[CH]OC(O)C1 + [H] | 397
C-H: CC1CO[C](O)C1 + [H] | 401
C-H: C[C]1COC(O)C1 + [H] | 404
C-O: CC1C[CH]OC1 + [OH] | 413
C-H: CC1[CH]C(O)OC1 + [H] | 419
C-H: [CH2]C1COC(O)C1 + [H] | 424
O-H: CC1COC([O])C1 + [H] | 443

**ClCSc1nnno1**

C-S: [CH2]Cl + [S]c1nnno1 | 300
C-Cl: [Cl] + [CH2]Sc1nnno1 | 317
C-H: Cl[CH]Sc1nnno1 + [H] | 398

**N#CC(O)CN**

C-C: N#C[CH]O + [CH2]N | 312
C-H: N#C[C](O)CN + [H] | 361
C-O: N#C[CH]CN + [OH] | 367
C-N: [CH2]C(O)C#N + [NH2] | 380
C-H: N#CC(O)[CH]N + [H] | 393
N-H: N#CC(O)C[NH] + [H] | 428
O-H: N#CC([O])CN + [H] | 456
C-C: [C]#N + NC[CH]O | 474

**O=[N+]([O-])c1noc(S)n1**

C-N: O=[N+][O-] + Sc1n[c]no1 | 277
S-H: O=[N+]([O-])c1noc([S])n1 + [H] | 366
C-S: O=[N+]([O-])c1n[c]on1 + [SH] | 403

**COC(=O)C(C)CCl**

C-C: C[CH]C(=O)OC + [CH2]Cl | 338
C-C: COC(=O)[CH]CCl + [CH3] | 353
C-Cl: [CH2]C(C)C(=O)OC + [Cl] | 356
C-O: [CH3] + CC(CCl)C([O])=O | 370
C-C: CO[C]=O + C[CH]CCl | 378
C-H: COC(=O)[C](C)CCl + [H] | 381
C-H: COC(=O)C(C)[CH]Cl + [H] | 411
C-H: [CH2]OC(=O)C(C)CCl + [H] | 417
C-O: C[O] + CC([C]=O)CCl | 421
C-H: [CH2]C(CCl)C(=O)OC + [H] | 428

**COCc1ccc(N)s1**

C-O: C[O] + [CH2]c1ccc(N)s1 | 289
N-H: COCc1ccc([NH])s1 + [H] | 338
C-H: CO[CH]c1ccc(N)s1 + [H] | 343
C-O: [CH3] + Nc1ccc(C[O])s1 | 356
C-H: [CH2]OCc1ccc(N)s1 + [H] | 404
C-C: [CH2]OC + Nc1cc[c]s1 | 437
C-N: COCc1cc[c]s1 + [NH2] | 439
C-H: COCc1[c]cc(N)s1 + [H] | 481
C-H: COCc1c[c]c(N)s1 + [H] | 485